**Proton affinity by substituent, calculated (gas phase, 298.15 K, from a machine-learned potential, ±2 kJ/mol)**

substituent: molecule; product; proton affinity (kJ/mol)
cyanomethyl: N#CCCC(=O)Cc1ccc(F)cc1; N#CCCC(=[OH+])Cc1ccc(F)cc1; 823.0
H: CC(=O)Cc1ccc(F)cc1; CC(=[OH+])Cc1ccc(F)cc1; 843.6
silyl: O=C(C[SiH3])Cc1ccc(F)cc1; [OH+]=C(C[SiH3])Cc1ccc(F)cc1; 846.5
acetoxy: CC(=O)OCC(=O)Cc1ccc(F)cc1; CC(=O)OCC(=[OH+])Cc1ccc(F)cc1; 854.6
isopropyl: CC(C)CC(=O)Cc1ccc(F)cc1; CC(C)CC(=[OH+])Cc1ccc(F)cc1; 856.6
2-oxopropyl: CC(=O)CCC(=O)Cc1ccc(F)cc1; CC(=O)CCC(=[OH+])Cc1ccc(F)cc1; 896.5